Calculated dissociation curves (gas phase, molecules kept rigid in the shapes that they have in contact, zero with the same shapes far apart, ±0.1 kcal/mol)

**c1ccoc1 and CP, C···P**

| distance (Å) | interaction energy (kcal/mol) |
| --- | --- |
| 3.17 | -1.2 |
| 3.37 | -2.7 |
| 3.57 | -3.0 |
| 3.77 | -2.8 |
| 3.97 | -2.4 |
| 4.27 | -1.8 |
| 4.57 | -1.3 |
| 5.07 | -0.8 |
| 5.57 | -0.5 |
| 6.57 | -0.2 |
| 7.57 | -0.1 |
| 9.57 | 0.0 |

**C=C(C)N and CNC(C)=O, N···H**

| distance (Å) | interaction energy (kcal/mol) |
| --- | --- |
| 1.73 | -5.2 |
| 1.93 | -8.8 |
| 2.13 | -9.6 |
| 2.33 | -9.1 |
| 2.53 | -8.1 |
| 2.83 | -6.4 |
| 3.13 | -4.8 |
| 3.63 | -3.0 |
| 4.13 | -1.9 |
| 5.13 | -0.8 |
| 6.13 | -0.4 |
| 8.13 | -0.1 |

**SC1=CC1 and CNC, S···N**

| distance (Å) | interaction energy (kcal/mol) |
| --- | --- |
| 2.92 | -3.0 |
| 3.12 | -5.6 |
| 3.32 | -6.3 |
| 3.52 | -5.9 |
| 3.72 | -5.1 |
| 4.02 | -3.9 |
| 4.32 | -2.9 |
| 4.82 | -1.7 |
| 5.32 | -1.0 |
| 6.32 | -0.4 |
| 7.32 | -0.2 |
| 9.32 | -0.1 |

**COC[C@@H](F)Cl and F, O···H**

| distance (Å) | interaction energy (kcal/mol) |
| --- | --- |
| 1.26 | -0.2 |
| 1.46 | -8.2 |
| 1.66 | -9.8 |
| 1.86 | -9.0 |
| 2.06 | -7.5 |
| 2.36 | -5.3 |
| 2.66 | -3.6 |
| 3.16 | -1.8 |
| 3.66 | -0.9 |
| 4.66 | -0.2 |
| 5.66 | -0.1 |
| 7.66 | 0.0 |

**C#CCC#CC and N, C···N**

| distance (Å) | interaction energy (kcal/mol) |
| --- | --- |
| 2.98 | -2.0 |
| 3.18 | -3.4 |
| 3.38 | -3.7 |
| 3.58 | -3.5 |
| 3.78 | -3.1 |
| 4.08 | -2.5 |
| 4.38 | -1.9 |
| 4.88 | -1.2 |
| 5.38 | -0.8 |
| 6.38 | -0.3 |
| 7.38 | -0.1 |
| 9.38 | 0.0 |

**Nc1ccc[nH]1 and CNC(C)=O, H···O**

| distance (Å) | interaction energy (kcal/mol) |
| --- | --- |
| 1.48 | -4.9 |
| 1.68 | -9.7 |
| 1.88 | -10.7 |
| 2.08 | -10.2 |
| 2.28 | -9.0 |
| 2.58 | -7.0 |
| 2.88 | -5.4 |
| 3.38 | -3.4 |
| 3.88 | -2.2 |
| 4.88 | -1.1 |
| 5.88 | -0.6 |
| 7.88 | -0.2 |